**Computed conformers of C[C@]1(C(F)(F)F)CC[C@H](N)[C@H]2CN[C@H](N)[C@@H]21 (isolated molecules, atoms numbered as in the SMILES, hydrogens last, from a machine-learned potential, ±0.1 kcal/mol)**

conformer	shape	ΔE (kcal/mol)
1	C1-C2-C3-F4 60°; C8-C9-N10-H25 58°; N13-C14-N15-H32 56°; C1 on C2 axial; C3 on C2 equatorial; N10 on C9 equatorial; C12 on C11 equatorial; C14 on C16 equatorial	0.00
2	C1-C2-C3-F4 -180°; C8-C9-N10-H25 -59°; N13-C14-N15-H32 -56°; C1 on C2 axial; C3 on C2 equatorial; N10 on C9 equatorial; C12 on C11 equatorial; C14 on C16 equatorial	1.69
3	C1-C2-C3-F4 67°; C8-C9-N10-H25 66°; N13-C14-N15-H32 50°	5.14
4	C1-C2-C3-F4 -52°; C8-C9-N10-H25 -176°; N13-C14-N15-H32 -73°	5.64
5	C1-C2-C3-F4 67°; C8-C9-N10-H25 -62°; N13-C14-N15-H32 64°	6.87